## Electron affinities of radicals, computed (gas phase, 298.15 K, ±2 kJ/mol)

| radical | anion | electron affinity (kJ/mol) |
| --- | --- | --- |
| N#C[CH]C(=O)C=CC(O)c1ccc(N)cc1 | N#C[CH-]C(=O)C=CC(O)c1ccc(N)cc1 | 325.4 |
| N#CCC(=O)C=CC([O])c1ccc(N)cc1 | N#CCC(=O)C=CC([O-])c1ccc(N)cc1 | 288.3 |
| N#CCC(=O)C=CC(O)c1ccc([NH])cc1 | N#CCC(=O)C=CC(O)c1ccc([NH-])cc1 | 223.2 |
| [C]#CC(C)(C)CBr | [C-]#CC(C)(C)CBr | 318.9 |
| C=CCC=CC(=O)[CH]C(=O)O | C=CCC=CC(=O)[CH-]C(=O)O | 321.5 |
| C=CCC=CC(=O)CC([O])=O | C=CCC=CC(=O)CC(=O)[O-] | 374.5 |